**Calculated electron affinities of radicals (isolated molecules, 298.15 K, ±0.4 kcal/mol)**

{"radical": "CC([O])C(O)CF", "anion": "CC([O-])C(O)CF", "electron_affinity_kcal_per_mol": 63.5}
{"radical": "CC(O)C(O)C[O]", "anion": "CC(O)C(O)C[O-]", "electron_affinity_kcal_per_mol": 65.3}
{"radical": "CC(O)C([O])CF", "anion": "CC(O)C([O-])CF", "electron_affinity_kcal_per_mol": 66.5}
{"radical": "CC([O])C(O)CO", "anion": "CC([O-])C(O)CO", "electron_affinity_kcal_per_mol": 66.8}
{"radical": "CC(O)C([O])CO", "anion": "CC(O)C([O-])CO", "electron_affinity_kcal_per_mol": 69.5}